**Computed proton affinities of N#CC1CN1C1CCC1 (gas phase, 298.15 K, ±0.5 kcal/mol)**

ion formed	atom	proton affinity (kcal/mol)
N#CC1C[NH+]1C1CCC1	N	211.9
[NH+]#CC1CN1C1CCC1	N	192.7